**Conformers of CC(=O)c1cc(CC[C@@H](C[P@](C)n2cnnc2)C(F)F)ccc1S (calculated, gas phase, atoms numbered as in the SMILES, hydrogens last, from a machine-learned potential, ±0.004 eV)**

conformer  shape                                                                                        ΔE (eV)
1          C1-C2-C4-C5 -1°; C5-C6-C7-C8 -84°; C6-C7-C8-C9 -62°; C7-C8-C9-C10 164°; C8-C9-C10-P11 -110°  0.000
2          C1-C2-C4-C5 17°; C5-C6-C7-C8 72°; C6-C7-C8-C9 71°; C7-C8-C9-C10 -72°; C8-C9-C10-P11 -98°     0.025
3          C1-C2-C4-C5 138°; C5-C6-C7-C8 65°; C6-C7-C8-C9 68°; C7-C8-C9-C10 -73°; C8-C9-C10-P11 -68°    0.088
4          C1-C2-C4-C5 -136°; C5-C6-C7-C8 -48°; C6-C7-C8-C9 -63°; C7-C8-C9-C10 74°; C8-C9-C10-P11 178°  0.097
5          C1-C2-C4-C5 5°; C5-C6-C7-C8 -46°; C6-C7-C8-C9 -52°; C7-C8-C9-C10 -180°; C8-C9-C10-P11 -77°   0.105